Vibrations of C[C@@H](C[P@@](C)c1csnn1)[C@H]1CCCC[C@H](O)O1, C12H21N2O2PS (computed, isolated molecules, harmonic)

Vibrational wavenumbers, cm⁻¹: 23, 32, 36, 45, 70, 100, 130, 148, 153, 170, 208, 216, 226, 254, 291, 298, 308, 320, 344, 361, 392, 408, 427, 428, 458, 510, 520, 538, 560, 565, 647, 682, 690, 715, 775, 789, 803, 818, 836, 861, 886, 894, 898, 908, 916, 954, 956, 973, 1005, 1038, 1046, 1062, 1065, 1075, 1085, 1105, 1130, 1149, 1172, 1183, 1222, 1238, 1244, 1253, 1277, 1295, 1299, 1306, 1318, 1323, 1348, 1356, 1368, 1388, 1399, 1401, 1411, 1415, 1420, 1452, 1453, 1459, 1470, 1477, 1478, 1491, 1495, 1503, 1504, 1516, 3014, 3015, 3024, 3028, 3031, 3033, 3036, 3042, 3047, 3051, 3068, 3080, 3093, 3096, 3097, 3106, 3125, 3125, 3130, 3256, 3827
Zero-point energy: 8.900 eV
Entropy at 298.15 K (vibrations below 60 cm^-1 counted as 60): 589.2 J/(mol K)
Rotational constants (GHz): 0.747, 0.174, 0.157